## Conformers (computed, isolated molecules, atoms numbered as in the SMILES, hydrogens last, from a machine-learned potential, ±0.1 kcal/mol)

### COC(=O)[C@@H]1C(=O)N[C@H]1[S@@](C)=O

conformer,shape,ΔE (kcal/mol)
1,C1-O2-C3-O4 -3°; O2-C3-C5-C6 -92°; N8-C9-S10-C11 -179°,0.00
2,C1-O2-C3-O4 -3°; O2-C3-C5-C6 -94°; N8-C9-S10-C11 -64°,0.31
3,C1-O2-C3-O4 -1°; O2-C3-C5-C6 -104°; N8-C9-S10-C11 44°,1.85

### CP(C)c1nc(/N=C/S[C@@H]2NC[C@@H]3CCCC[C@H]3N2)n[nH]1

conformer,shape,ΔE (kcal/mol)
1,C1-P2-C4-N5 51°; N5-C6-N7-C8 5°; N7-C8-S9-C10 7°; C8-S9-C10-N11 -65°; S9 on C10 axial; C14 on C13 equatorial; C17 on C18 equatorial; C12 on C13 equatorial; N19 on C18 equatorial; hydrogen bond N11-H···N7 2.21 Å,0.00
2,C1-P2-C4-N5 54°; N5-C6-N7-C8 -3°; N7-C8-S9-C10 -9°; C8-S9-C10-N11 -169°; S9 on C10 axial; C14 on C13 equatorial; C17 on C18 equatorial; C12 on C13 equatorial; N19 on C18 equatorial; hydrogen bond N19-H···N7 2.21 Å,0.05
3,C1-P2-C4-N5 47°; N5-C6-N7-C8 157°; N7-C8-S9-C10 6°; C8-S9-C10-N11 -64°; S9 on C10 axial; C14 on C13 equatorial; C17 on C18 equatorial; C12 on C13 equatorial; N19 on C18 equatorial; hydrogen bond N11-H···N7 2.21 Å,1.53
4,C1-P2-C4-N5 -163°; N5-C6-N7-C8 -10°; N7-C8-S9-C10 -9°; C8-S9-C10-N11 -171°; S9 on C10 axial; C14 on C13 equatorial; C17 on C18 equatorial; C12 on C13 equatorial; N19 on C18 equatorial; hydrogen bond N19-H···N7 2.19 Å,1.67
5,C1-P2-C4-N5 45°; N5-C6-N7-C8 -11°; N7-C8-S9-C10 -178°; C8-S9-C10-N11 -164°; S9 on C10 axial; C14 on C13 equatorial; C17 on C18 equatorial; C12 on C13 equatorial; N19 on C18 equatorial,5.80

### CP(C)c1nc(/N=C/S[C@@H]2NC[C@H]3CCCC[C@@H]3N2)n[nH]1

conformer,shape,ΔE (kcal/mol)
1,C1-P2-C4-N5 45°; N5-C6-N7-C8 151°; N7-C8-S9-C10 -4°; C8-S9-C10-N11 -172°; S9 on C10 equatorial; C14 on C13 equatorial; C17 on C18 equatorial; C12 on C13 equatorial; N19 on C18 equatorial; hydrogen bond N19-H···N7 2.20 Å,0.00
2,C1-P2-C4-N5 47°; N5-C6-N7-C8 -6°; N7-C8-S9-C10 -176°; C8-S9-C10-N11 72°; S9 on C10 equatorial; C14 on C13 equatorial; C17 on C18 equatorial; C12 on C13 equatorial; N19 on C18 equatorial,2.37
3,C1-P2-C4-N5 49°; N5-C6-N7-C8 1°; N7-C8-S9-C10 -174°; C8-S9-C10-N11 71°; S9 on C10 equatorial; C14 on C13 equatorial; C17 on C18 equatorial; C12 on C13 equatorial; N19 on C18 equatorial,2.39
4,C1-P2-C4-N5 48°; N5-C6-N7-C8 -156°; N7-C8-S9-C10 -175°; C8-S9-C10-N11 -67°; S9 on C10 equatorial; C14 on C13 equatorial; C17 on C18 equatorial; C12 on C13 equatorial; N19 on C18 equatorial,3.08
5,C1-P2-C4-N5 45°; N5-C6-N7-C8 150°; N7-C8-S9-C10 -179°; C8-S9-C10-N11 71°; S9 on C10 equatorial; C14 on C13 equatorial; C17 on C18 equatorial; C12 on C13 equatorial; N19 on C18 equatorial,3.66